Distorted molecules: computed positions (bohr) and forces (hartree/bohr, ±0.00018); atoms in the order of the SMILES, hydrogens last

C=CC[C@H]1C[C@H]1/C=C\c1ccc(C#N)cc1

Energy above the relaxed shape: 0.0243 hartree

atom x y z Fx Fy Fz
C1 -6.460 2.578 3.183 0.0246 -0.0632 0.0211
C2 -4.996 0.681 2.215 -0.0232 0.0371 0.0011
C3 -4.457 -1.779 3.414 -0.0062 -0.0081 0.0034
C4 -1.697 -2.097 3.905 0.0336 0.0136 0.0363
C5 -0.444 -4.664 3.971 -0.0008 -0.0064 0.0129
C6 0.209 -2.846 1.909 -0.0202 -0.0074 -0.0010
C7 -0.735 -3.324 -0.640 -0.0148 -0.0279 0.0136
C8 0.003 -2.140 -2.690 -0.0092 -0.0050 -0.0700
C9 1.738 -0.008 -3.013 -0.0024 -0.0282 0.0017
C10 3.300 0.012 -5.154 0.0080 0.0521 0.0241
C11 4.952 2.077 -5.450 0.0129 -0.0091 -0.0095
C12 5.170 3.984 -3.608 -0.0559 -0.0493 0.0172
C13 6.848 5.932 -3.909 0.0763 0.0926 -0.0087
N14 8.304 7.656 -4.109 -0.0475 -0.0570 0.0057
C15 3.509 3.849 -1.457 0.0218 0.0048 -0.0125
C16 1.869 1.827 -1.147 0.0168 0.0259 -0.0160
H17 -6.702 4.294 2.278 -0.0052 0.0290 -0.0169
H18 -7.278 2.289 5.071 0.0007 0.0045 -0.0104
H19 -4.125 0.977 0.393 0.0018 0.0010 -0.0045
H20 -5.130 -3.332 2.228 0.0005 0.0014 -0.0019
H21 -5.500 -1.936 5.180 0.0000 -0.0002 0.0031
H22 -0.866 -0.711 5.316 -0.0148 -0.0171 -0.0184
H23 1.005 -5.118 5.389 -0.0097 0.0066 -0.0073
H24 -1.660 -6.257 3.526 0.0026 0.0021 -0.0032
H25 2.016 -1.996 2.041 0.0129 0.0086 0.0003
H26 -2.109 -4.899 -0.894 0.0121 0.0137 0.0041
H27 -0.736 -2.918 -4.577 0.0097 0.0126 0.0299
H28 3.179 -1.349 -6.584 -0.0030 -0.0196 -0.0148
H29 6.238 2.165 -7.101 -0.0117 -0.0008 0.0119
H30 3.645 5.335 -0.053 -0.0019 -0.0017 -0.0013
H31 0.602 1.863 0.409 -0.0078 -0.0046 0.0099

CP(C)N(S)C(=O)O

Energy above the relaxed shape: 0.0083 hartree

atom x y z Fx Fy Fz
C1 3.257 -0.456 -1.530 0.0020 0.0014 0.0009
P2 1.386 -1.660 1.113 -0.0113 -0.0043 -0.0118
C3 -0.831 -3.699 -0.707 0.0417 -0.0536 0.0839
N4 -0.577 0.937 1.803 0.0008 0.0019 0.0015
S5 -0.723 1.813 4.907 0.0001 0.0000 -0.0001
C6 -1.954 2.220 -0.005 0.0005 -0.0001 0.0012
O7 -2.055 1.615 -2.204 -0.0002 0.0000 -0.0009
O8 -3.177 4.251 0.914 0.0001 -0.0002 0.0001
H9 2.103 0.153 -3.116 -0.0001 0.0001 0.0004
H10 4.506 -1.984 -2.125 0.0000 -0.0001 0.0000
H11 4.437 1.098 -0.878 0.0007 0.0005 -0.0004
H12 0.352 -5.393 -1.190 -0.0108 0.0151 -0.0023
H13 -2.206 -4.455 0.722 0.0070 0.0094 -0.0163
H14 -1.640 -2.875 -2.203 -0.0304 0.0299 -0.0561
H15 1.114 3.562 4.891 0.0000 0.0001 0.0000
H16 -4.059 4.945 -0.521 -0.0001 0.0001 -0.0002

C=CC/C(=N/O)[S@](C)=O

Energy above the relaxed shape: 0.1456 hartree

atom x y z Fx Fy Fz
C1 0.530 -0.087 4.704 0.0118 0.0350 0.0428
C2 2.188 -0.004 2.769 -0.0783 -0.0818 0.0161
C3 1.798 -2.296 0.809 0.1474 0.1272 -0.0486
C4 1.014 -0.611 -1.597 -0.1053 -0.1152 0.1316
N5 2.363 -0.394 -3.345 0.0885 0.0607 -0.1259
O6 0.993 1.177 -5.442 -0.0151 -0.0290 0.0486
S7 -2.320 -1.322 -1.970 0.0080 0.0171 -0.0435
C8 -3.033 1.780 -1.466 -0.0859 -0.0224 0.1555
O9 -3.181 -2.712 0.202 -0.0113 -0.0183 0.0296
H10 -0.777 -1.693 4.842 0.0070 0.0098 0.0058
H11 0.562 1.470 6.398 -0.0047 -0.0404 -0.0477
H12 3.092 1.652 2.345 0.0353 0.0302 -0.0149
H13 4.060 -2.615 0.127 -0.0607 -0.0086 0.0221
H14 0.836 -3.894 1.325 -0.0266 -0.0298 0.0112
H15 2.461 1.233 -6.373 0.0334 0.0077 -0.0367
H16 -2.481 3.106 -2.539 0.0541 0.0871 -0.0931
H17 -5.151 2.019 -1.361 0.0182 -0.0079 -0.0009
H18 -2.345 2.400 0.667 -0.0159 -0.0213 -0.0520

OCC[C@@H]1[C@H]2C=CC=C[C@H]21

Energy above the relaxed shape: 0.0734 hartree

atom x y z Fx Fy Fz
O1 0.660 5.498 -1.237 -0.0171 -0.0267 -0.0227
C2 -0.820 4.124 -3.284 -0.0338 0.0769 0.0322
C3 -0.176 1.471 -3.442 0.0995 -0.0093 0.0427
C4 -0.482 -0.075 -0.991 -0.0489 0.0610 -0.0121
C5 1.577 0.049 0.923 0.0353 0.0144 -0.0133
C6 1.009 -0.135 3.544 -0.0202 -0.0081 0.0409
C7 -0.534 -2.032 4.629 0.0586 0.1348 0.0494
C8 -1.209 -3.964 3.288 -0.0089 -0.1481 -0.1190
C9 -0.194 -4.396 0.764 -0.0406 -0.0224 0.0233
C10 0.859 -2.359 -0.773 0.0152 -0.0569 0.0233
H11 0.239 4.562 0.300 0.0048 0.0084 -0.0130
H12 -0.590 5.266 -5.117 0.0014 -0.0198 0.0305
H13 -2.874 4.419 -2.600 0.0264 -0.0076 -0.0180
H14 -1.127 0.552 -4.810 -0.0346 -0.0288 -0.0527
H15 2.040 1.423 -4.001 -0.0484 -0.0042 0.0116
H16 -2.484 -0.062 -0.171 0.0297 0.0004 -0.0124
H17 3.423 1.046 0.418 -0.0329 -0.0119 0.0035
H18 1.776 1.359 4.770 -0.0005 -0.0120 -0.0045
H19 -0.846 -1.853 6.644 -0.0043 -0.0033 -0.0016
H20 -2.035 -5.747 4.091 0.0039 0.0253 -0.0038
H21 -0.572 -6.325 -0.218 0.0122 0.0360 0.0229
H22 2.157 -2.935 -2.221 0.0033 0.0020 -0.0068

C=C(/C=C/c1ccco1)c1ccc(Cl)cc1

Energy above the relaxed shape: 0.0179 hartree

atom x y z Fx Fy Fz
C1 4.747 -1.895 -3.020 -0.0128 0.0462 0.0042
C2 2.659 -1.219 -1.656 0.0115 -0.0034 -0.0039
C3 1.756 1.444 -1.475 0.0464 -0.0330 -0.0326
C4 -0.279 2.173 -0.283 -0.0436 0.0066 0.0398
C5 -1.091 4.797 -0.080 -0.0209 -0.0510 0.0283
C6 -3.141 5.779 1.263 0.0171 -0.0305 -0.0184
C7 -3.096 8.319 0.624 -0.0008 0.0425 -0.0017
C8 -1.072 8.724 -0.913 0.0085 0.0088 -0.0002
O9 0.240 6.514 -1.304 -0.0129 0.0292 -0.0051
C10 1.218 -3.204 -0.255 -0.0065 0.0175 -0.0349
C11 -0.718 -4.481 -1.512 0.0054 -0.0049 0.0295
C12 -2.086 -6.286 -0.197 -0.0035 -0.0073 -0.0075
C13 -1.468 -6.821 2.284 0.0070 -0.0088 0.0228
Cl14 -3.155 -9.181 3.933 0.0052 0.0084 -0.0078
C15 0.517 -5.603 3.560 -0.0226 0.0064 -0.0247
C16 1.723 -3.674 2.216 0.0259 -0.0119 0.0381
H17 5.508 -3.752 -3.139 -0.0006 -0.0113 0.0011
H18 5.783 -0.343 -3.996 -0.0073 -0.0161 0.0065
H19 2.910 2.774 -2.534 -0.0025 0.0016 0.0029
H20 -1.439 0.791 0.826 0.0115 0.0142 -0.0134
H21 -4.555 4.735 2.329 0.0089 0.0032 -0.0037
H22 -4.309 9.832 1.284 0.0008 -0.0053 -0.0026
H23 -0.265 10.409 -1.727 -0.0015 -0.0034 0.0005
H24 -1.142 -4.060 -3.404 -0.0040 0.0042 -0.0215
H25 -3.539 -7.368 -1.145 -0.0014 0.0016 0.0027
H26 0.934 -6.042 5.487 0.0029 -0.0017 0.0058
H27 3.313 -2.691 3.122 -0.0099 -0.0022 -0.0041

C=C/C=C(/COC)C(=O)CN

Energy above the relaxed shape: 0.4034 hartree

atom x y z Fx Fy Fz
C1 3.305 3.904 -4.584 0.4428 0.2722 -0.3563
C2 1.656 3.168 -3.615 -0.3969 -0.2402 0.3119
C3 2.396 1.701 -1.113 -0.1607 -0.0164 -0.0180
C4 0.394 0.463 0.348 0.1651 0.0559 0.0056
C5 1.614 -0.513 2.843 -0.3388 0.0088 0.0255
O6 0.640 -2.962 2.647 0.0009 -0.0955 0.0193
C7 2.264 -5.019 1.118 0.0217 0.0854 0.0542
C8 -2.167 0.100 -0.315 -0.0087 0.0670 0.1480
O9 -2.950 0.151 -2.306 -0.0501 -0.0213 -0.1700
C10 -4.182 0.530 1.823 0.1367 -0.1719 -0.0091
N11 -6.531 0.090 1.293 -0.1356 -0.1066 -0.0405
H12 5.280 4.021 -4.159 0.0067 -0.0129 0.0146
H13 3.244 5.191 -6.589 -0.0081 -0.0346 0.0489
H14 -0.302 3.175 -4.119 -0.0052 -0.0001 -0.0008
H15 4.204 1.928 -0.434 0.0371 0.0042 0.0161
H16 0.401 0.310 4.884 0.0519 -0.0169 -0.0602
H17 3.265 -0.590 2.669 0.2578 0.0090 -0.0062
H18 1.639 -4.356 -0.724 0.0151 -0.0186 -0.0085
H19 4.365 -4.065 1.788 -0.0512 -0.0479 -0.0302
H20 1.776 -7.029 1.711 0.0081 0.0356 -0.0048
H21 -3.518 -1.488 2.888 -0.0105 0.0429 -0.0128
H22 -3.800 1.600 3.267 0.0228 0.0794 0.0716
H23 -7.107 -1.812 0.195 0.0339 0.0748 0.0447
H24 -7.168 1.369 0.218 -0.0351 0.0478 -0.0429